Proton affinities (computed, isolated molecules, 298.15 K, from a machine-learned potential, ±0.02 eV)

CSc1cccc(CCC(C)(C)C)c1

| ion formed | atom | proton affinity (eV) |
| --- | --- | --- |
| C[SH+]c1cccc(CCC(C)(C)C)c1 | S | 8.851 |

CSc1cccc(CCC(F)(F)F)c1

| ion formed | atom | proton affinity (eV) |
| --- | --- | --- |
| C[SH+]c1cccc(CCC(F)(F)F)c1 | S | 8.758 |

CSc1cccc(CCC(N)=O)c1

| ion formed | atom | proton affinity (eV) |
| --- | --- | --- |
| CSc1cccc(CCC(N)=[OH+])c1 | O | 9.414 |
| C[SH+]c1cccc(CCC(N)=O)c1 | S | 8.995 |

CSc1cccc(CCCN)c1

| ion formed | atom | proton affinity (eV) |
| --- | --- | --- |
| CSc1cccc(CCC[NH3+])c1 | N | 9.983 |
| C[SH+]c1cccc(CCCN)c1 | S | 9.001 |